Dissociation curves of O=CC/C=C/S and dimethyl sulfide (CSC), S···S, computed (isolated molecules, molecules kept rigid in the shapes that they have in contact, zero with the same shapes far apart, machine-learned potential, ±0.1 kcal/mol)

distance (Å): interaction energy (kcal/mol)
3.80: -3.9
4.00: -4.8
4.20: -5.1
4.40: -4.9
4.60: -4.5
4.90: -3.8
5.20: -3.1
5.70: -2.1
6.20: -1.4
7.20: -0.7
8.20: -0.3
10.20: -0.1